# Bonds broken and formed, computed (gas phase, 298.15 K, bond dissociation enthalpies in kJ/mol, from a machine-learned potential, ±2 kJ/mol)

PC=Cc1ccc(Cl)cc1 + ClCl → Cl + PC=Cc1ccc(Cl)cc1Cl: ΔH -118.1 kJ/mol
  broken: H-C in PC=Cc1ccc(Cl)cc1 469.6, Cl-Cl in ClCl 242.0
  formed: H-Cl in Cl 431.1, C-Cl in PC=Cc1ccc(Cl)cc1Cl 398.6